## Ladder of single atoms of C, Cl and Mg, C6Cl6Mg5, calculated

Start (Å):
C (0.06, 0.09, 0.04); Cl (0.06, 2.07, 0.01); Mg (-0.06, 3.97, -0.01); C (0.04, 6.08, -0.09); Cl (0.00, 8.08, 0.00); Mg (0.04, 10.12, 0.00); C (-0.02, 12.13, 0.02); Cl (4.21, -0.00, -0.00); Mg (4.16, 2.05, 0.06); C (4.08, 4.04, 0.12); Cl (4.12, 6.05, 0.08); Mg (4.27, 7.88, -0.01); C (4.11, 10.09, 0.01); Cl (4.31, 12.08, -0.09); Mg (2.13, 2.21, 0.08); C (2.17, 6.34, -0.06); Cl (2.13, 10.26, -0.08)

Relaxed: C6Cl6Mg5
Energy released: 27.5 eV, ±2%

Relaxed positions (Å):
C 1.30 2.32 0.04
Cl 0.32 0.98 0.04
Mg 0.92 4.46 -0.20
C -0.75 5.52 -0.51
Cl -1.17 10.38 0.30
Mg 0.14 12.26 0.32
C -0.06 14.24 0.65
Cl 8.46 -1.13 0.55
Mg 6.71 0.18 0.48
C 5.08 1.39 0.38
Cl 3.21 4.97 0.03
Mg 0.31 8.60 -0.24
C 2.13 9.65 -0.47
Cl 3.66 9.00 -0.88
Mg 3.46 2.63 0.20
C -0.23 6.64 -0.36
Cl 2.33 11.45 -0.24

## Pair of linked rings of single atoms of H and O, H12O12

Start (Å):
O 2.01 -0.03 0.01
H 1.59 1.00 0.10
O 0.92 1.68 -0.03
H 0.01 1.85 0.06
O -0.91 1.60 -0.09
H -1.58 1.05 0.07
O -1.96 -0.08 0.00
H -1.58 -0.85 -0.10
O -0.99 -1.77 0.02
H -0.11 -1.86 0.01
O 0.92 -1.62 -0.06
H 1.59 -1.01 -0.05
O 4.00 0.11 0.05
H 3.64 0.08 0.99
O 2.96 0.05 1.64
H 1.97 -0.02 1.88
O 0.95 0.05 1.72
H 0.38 -0.08 0.97
O 0.19 -0.04 0.04
H 0.36 0.10 -1.02
O 0.95 0.01 -1.75
H 1.97 0.03 -1.89
O 2.97 -0.04 -1.53
H 3.69 0.03 -0.95

Relaxed: 3 H2O (water), HO2, O2 and 5 HO
Energy released: 38.8 eV, ±2%

Relaxed positions (Å):
O 3.38 0.42 -0.42
H 0.97 1.68 -0.14
O 0.51 1.99 -0.93
H -0.39 2.19 -0.65
O -2.22 2.32 -0.12
H -2.66 1.50 0.17
O -3.50 -0.07 0.76
H -3.21 -0.96 0.46
O -2.64 -2.65 -0.11
H -1.74 -2.64 -0.48
O 0.04 -2.09 -1.12
H 0.36 -1.33 -1.71
O 6.32 -0.28 0.91
H 4.14 0.44 3.54
O 4.20 -0.11 2.76
H 3.39 0.07 2.25
O 2.14 0.36 0.80
H 1.72 -0.47 0.48
O 0.66 -1.94 0.04
H 0.63 0.74 -2.02
O 0.68 -0.10 -2.53
H 1.42 -0.03 -3.13
O 4.05 1.42 -0.31
H 5.66 -0.24 1.63

Heated to 2200 K, 1.5 ps at each temperature: 2 H2O2, 3 H2O (water), HO2, O2 (oxygen) and HO

## Table of single atoms of F and Li, Li11F11

Start (Å):
F -3.93 -2.60 -0.07
Li -2.12 -2.56 -0.09
F -0.21 -2.57 0.15
Li 1.62 -2.59 0.07
F 3.47 -2.54 0.12
Li 3.94 -1.11 0.02
F 3.90 0.73 -0.05
Li 3.81 2.66 -0.00
F 2.10 2.67 -0.00
Li 0.10 2.55 -0.02
F -1.68 2.45 -0.05
Li -3.46 2.73 -0.11
F -3.86 1.02 -0.00
Li -3.87 -0.77 -0.03
F -4.01 -2.57 -1.95
Li -4.00 -2.59 -3.86
F -3.83 2.58 -2.07
Li -3.85 2.48 -3.82
F 3.89 -2.53 -1.94
Li 3.97 -2.57 -3.85
F 3.84 2.56 -1.91
Li 3.88 2.44 -3.88

Relaxed: Li11F11
Energy released: 1500 kJ/mol, ±2%

Relaxed positions (Å):
F (-2.27, -0.71, -0.98); Li (-2.00, -2.21, -1.83); F (-0.17, -2.61, -2.25); Li (1.16, -1.53, -1.80); F (2.86, -1.96, -2.04); Li (4.27, -0.72, -1.78); F (3.84, 0.92, -1.32); Li (2.03, 1.34, -0.98); F (0.77, 0.09, -1.12); Li (-0.90, 0.44, -0.65); F (-1.90, 1.68, 0.11); Li (-3.06, 2.85, 0.71); F (-4.61, 1.56, 0.32); Li (-3.30, 0.54, -0.24); F (-2.60, -3.65, -2.65); Li (-0.99, -3.94, -3.00); F (-4.19, 4.04, 1.29); Li (-5.42, 2.95, 0.94); F (5.52, -1.89, -2.16); Li (4.25, -2.95, -2.35); F (2.39, 3.02, -0.64); Li (3.98, 2.60, -0.94)